Heats of reaction, computed (isolated molecules, 298.15 K, machine-learned potential, ±3 kJ/mol)

{"reaction": "CCCc1cccc(C(C)(C)C)c1 + O[N+](=O)[O-] = CCCc1cccc(C(C)(C)C)c1[N+](=O)[O-] + O", "type": "nitration of the aromatic ring with nitric acid", "delta_h_kj_per_mol": -102, "delta_g_kj_per_mol": -94, "log10_k": 16.5}
{"reaction": "CCCc1cccc(C(C)(C)C)c1 + O[N+](=O)[O-] = CCCc1ccc([N+](=O)[O-])c(C(C)(C)C)c1 + O", "type": "nitration of the aromatic ring with nitric acid", "delta_h_kj_per_mol": -101, "delta_g_kj_per_mol": -95, "log10_k": 16.6}
{"reaction": "C=CCCC(=N)C(C)(C)C + C = C=CCCC(=N)C(C)C + CC", "type": "exchange of groups with methane", "delta_h_kj_per_mol": 18, "delta_g_kj_per_mol": 11, "log10_k": -1.9}
{"reaction": "C=CCCC(=N)C(C)(C)C + ClCl = C=CCCC(=N)C(C)(C)CCl + Cl", "type": "chlorination of a saturated carbon", "delta_h_kj_per_mol": -121, "delta_g_kj_per_mol": -117, "log10_k": 20.6}
{"reaction": "CCCOC(=O)C=CS(C)(=O)=O + Br = CCCOC(=O)CC(Br)S(C)(=O)=O", "type": "addition of hydrogen bromide to the C=C bond", "delta_h_kj_per_mol": -71, "delta_g_kj_per_mol": -24, "log10_k": 4.2}
{"reaction": "CCCOC(=O)C=CS(C)(=O)=O + ClCl = CCC(Cl)OC(=O)C=CS(C)(=O)=O + Cl", "type": "chlorination of a saturated carbon", "delta_h_kj_per_mol": -126, "delta_g_kj_per_mol": -122, "log10_k": 21.4}
{"reaction": "CN(C)C(N)C(=O)NCC(N)=O + O = CN(C)C(N)C(=O)NCC(=O)O + N", "type": "hydrolysis of the C(=O)-N bond", "delta_h_kj_per_mol": 12, "delta_g_kj_per_mol": 11, "log10_k": -2.0}
{"reaction": "CN(C)C(N)C(=O)NCC(N)=O + ClCl = CN(C)C(N)(Cl)C(=O)NCC(N)=O + Cl", "type": "chlorination of a saturated carbon", "delta_h_kj_per_mol": -129, "delta_g_kj_per_mol": -125, "log10_k": 21.9}
{"reaction": "Fc1n[nH]c(OCn2ncc3c2CCC3)n1 + ClCl = Fc1n[nH]c(OCn2nc(Cl)c3c2CCC3)n1 + Cl", "type": "chlorination of the aromatic ring", "delta_h_kj_per_mol": -119, "delta_g_kj_per_mol": -117, "log10_k": 20.6}
{"reaction": "Fc1n[nH]c(OCn2ncc3c2CCC3)n1 + ClCl = Fc1n[nH]c(OCn2ncc3c2CC(Cl)C3)n1 + Cl", "type": "chlorination of a saturated carbon", "delta_h_kj_per_mol": -127, "delta_g_kj_per_mol": -125, "log10_k": 21.9}
{"reaction": "C#CC(O)C=CC=O + CO = C#CC(O)C=CC(O)OC", "type": "addition of methanol to the carbonyl group", "delta_h_kj_per_mol": -37, "delta_g_kj_per_mol": 23, "log10_k": -4.0}
{"reaction": "C#CC(O)C=CC=O + O = C#CC(O)CC(O)C=O", "type": "addition of water to the C=C bond", "delta_h_kj_per_mol": -50, "delta_g_kj_per_mol": 0, "log10_k": -0.1}